# Geometry (computed, isolated molecules, Å, at the energy minimum)

25
C8H13NO3
O -0.2150 0.8063 -3.1517
O -1.4326 -1.5974 3.1444
H -3.8541 -0.9316 3.8889
C 3.6077 -0.3761 -1.6316
H -0.9344 1.2500 -0.6163
C -2.0647 -0.6212 2.7963
C 0.8077 -0.0082 -1.1056
H 4.6733 -0.3986 -1.7913
H 3.6264 1.7123 -1.3480
C -0.6642 -0.2379 0.8575
C -0.3482 0.4099 -0.2646
H 0.4173 1.5286 -3.1162
H 3.0702 -1.3088 -1.6838
O 1.7395 1.0885 -1.1219
C 3.0404 0.8045 -1.3788
H -2.8639 0.3997 4.4741
H -0.1025 -1.0831 1.2283
H 1.2856 -0.8837 -0.6589
H -3.8431 0.6160 3.0144
C -3.2392 -0.0920 3.5781
H -2.3089 0.8872 1.4215
C 0.4018 -0.3113 -2.5426
N -1.7449 0.0940 1.6684
H 1.2761 -0.6305 -3.1139
H -0.3303 -1.1166 -2.5468
SMILES: C=CO[C@@H](/C=C/NC(C)=O)CO